Computed acidities (isolated molecules, 298.15 K, from a machine-learned potential, ±0.02 eV):

**SC1NC1c1ccco1**

ion formed: atom; deprotonation enthalpy (eV)
[S-]C1NC1c1ccco1: S; 14.747
SC1[N-]C1c1ccco1: N; 15.831

**c1ccc(CC2NC2C2CCC2)cc1**

c1ccc(CC2[N-]C2C2CCC2)cc1: N; 16.457

**C#CC1OC1CC=C**

[C-]#CC1OC1CC=C: C; 15.997

**C#CC1OC1c1ccncc1**

[C-]#CC1OC1c1ccncc1: C; 15.823

**C#CCC1OC1C(C)C**

[C-]#CCC1OC1C(C)C: C; 16.264